**Calculated vibrations (gas phase, harmonic)**

**CO/C(Cc1ccc(OC)cc1)=N\CC=O, C12H15NO3**

Frequencies (harmonic, cm-1): 36, 43, 53, 62, 94, 104, 124, 148, 158, 196, 229, 256, 268, 303, 322, 331, 365, 424, 439, 461, 523, 530, 587, 647, 670, 716, 739, 785, 804, 817, 835, 840, 853, 880, 946, 973, 993, 1032, 1073, 1082, 1105, 1131, 1143, 1180, 1181, 1183, 1206, 1212, 1215, 1227, 1273, 1286, 1303, 1322, 1345, 1355, 1370, 1413, 1458, 1465, 1479, 1480, 1487, 1506, 1512, 1516, 1518, 1557, 1630, 1664, 1730, 1788, 2917, 3005, 3022, 3044, 3056, 3064, 3090, 3110, 3126, 3157, 3162, 3168, 3182, 3204, 3220
Zero-point energy: 159.4 kcal/mol
Entropy at 298.15 K (vibrations below 60 cm^-1 counted as 60): 537.2 J/(mol K)
Rotational constants (GHz): 0.953, 0.290, 0.249

**CO/C(Cc1ccc(OC)cc1)=N/CCC#N, C13H16N2O2**

Frequencies (harmonic, cm-1): 20, 31, 49, 64, 81, 92, 129, 157, 170, 180, 202, 231, 258, 272, 288, 343, 371, 384, 422, 425, 445, 464, 514, 528, 534, 614, 650, 701, 726, 782, 786, 826, 836, 849, 873, 928, 953, 962, 978, 1031, 1047, 1056, 1082, 1092, 1115, 1129, 1183, 1184, 1188, 1199, 1213, 1224, 1228, 1234, 1290, 1297, 1300, 1323, 1335, 1350, 1363, 1396, 1455, 1476, 1479, 1480, 1489, 1490, 1507, 1508, 1517, 1524, 1556, 1628, 1664, 1724, 2296, 3022, 3039, 3057, 3067, 3068, 3090, 3090, 3119, 3122, 3137, 3161, 3170, 3172, 3173, 3210, 3220
Zero-point energy: 171.1 kcal/mol
Entropy at 298.15 K (vibrations below 60 cm^-1 counted as 60): 553.3 J/(mol K)
Rotational constants (GHz): 0.586, 0.322, 0.244

**CO/C(Cc1ccc(OC)cc1)=N\CCC#N, C13H16N2O2**

Frequencies (harmonic, cm-1): 20, 34, 39, 62, 76, 94, 132, 135, 160, 178, 200, 220, 256, 283, 295, 336, 372, 378, 401, 423, 431, 474, 521, 534, 587, 623, 654, 696, 718, 782, 805, 829, 836, 845, 860, 880, 944, 966, 977, 1018, 1032, 1066, 1082, 1090, 1126, 1131, 1176, 1183, 1184, 1197, 1213, 1221, 1225, 1244, 1273, 1288, 1305, 1324, 1336, 1358, 1368, 1383, 1456, 1471, 1479, 1480, 1485, 1507, 1513, 1514, 1516, 1518, 1555, 1629, 1665, 1719, 2296, 3021, 3045, 3060, 3062, 3068, 3089, 3109, 3116, 3122, 3129, 3158, 3162, 3170, 3177, 3206, 3220
Zero-point energy: 171.0 kcal/mol
Entropy at 298.15 K (vibrations below 60 cm^-1 counted as 60): 555.4 J/(mol K)
Rotational constants (GHz): 1.286, 0.199, 0.186

**CO/C(Cc1ccc(OC)cc1)=N/C[Si](C)(C)C, C14H23NO2Si**

Frequencies (harmonic, cm-1): 22, 38, 43, 58, 65, 79, 94, 133, 143, 155, 162, 166, 177, 190, 193, 208, 216, 225, 232, 259, 276, 298, 349, 362, 383, 419, 427, 462, 519, 533, 594, 616, 645, 673, 676, 679, 703, 709, 720, 728, 775, 786, 812, 823, 838, 849, 864, 865, 884, 885, 927, 954, 985, 1032, 1058, 1083, 1093, 1128, 1183, 1184, 1189, 1196, 1214, 1216, 1224, 1231, 1251, 1278, 1284, 1285, 1292, 1301, 1338, 1345, 1365, 1453, 1456, 1458, 1461, 1462, 1470, 1471, 1474, 1477, 1480, 1488, 1490, 1506, 1509, 1518, 1554, 1629, 1665, 1730, 2994, 3020, 3023, 3025, 3027, 3045, 3050, 3064, 3087, 3105, 3107, 3107, 3109, 3113, 3115, 3116, 3126, 3157, 3162, 3168, 3181, 3205, 3218
Zero-point energy: 216.9 kcal/mol
Entropy at 298.15 K (vibrations below 60 cm^-1 counted as 60): 637.5 J/(mol K)
Rotational constants (GHz): 0.464, 0.264, 0.199